Bond lengths and angles, calculated (isolated molecules, atoms numbered as in the SMILES, hydrogens last)

CNc1ccc(SC[C@@](C)([C@@H](S)O[C@H](C)C(C)=O)P(C)C)c(N)c1

bond	length (Å)
C1-N2	1.445
N2-C3	1.380
C3:C4	1.402
C4:C5	1.388
C5:C6	1.391
C6-S7	1.763
S7-C8	1.831
C8-C9	1.537
C9-C10	1.528
C9-C11	1.535
C11-S12	1.838
C11-O13	1.411
O13-C14	1.419
C14-C15	1.519
C14-C16	1.528
C16-C17	1.503
C16=O18	1.211
C9-P19	1.892
P19-C20	1.837
P19-C21	1.840
C6:C22	1.410
C22-N23	1.387
C22:C24	1.391
C24:C3	1.399
C1-H25	1.086
C1-H26	1.094
C1-H27	1.089
N2-H28	1.004
C4-H29	1.079
C5-H30	1.082
C8-H31	1.090
C8-H32	1.090
C10-H33	1.086
C10-H34	1.091
C10-H35	1.091
C11-H36	1.092
S12-H37	1.341
C14-H38	1.093
C15-H39	1.088
C15-H40	1.090
C15-H41	1.088
C17-H42	1.091
C17-H43	1.085
C17-H44	1.089
C20-H45	1.087
C20-H46	1.090
C20-H47	1.090
C21-H48	1.088
C21-H49	1.090
C21-H50	1.091
N23-H51	1.010
N23-H52	1.006
C24-H53	1.084

angle	value (degrees)
C1-N2-C3	121.0
N2-C3-C4	121.6
N2-C3-C24	119.4
C4-C3-C24	119.0
C3-C4-C5	119.2
C4-C5-C6	122.1
C5-C6-S7	120.3
C5-C6-C22	118.7
S7-C6-C22	121.0
C6-S7-C8	103.3
S7-C8-C9	116.9
C8-C9-C10	109.7
C8-C9-C11	110.5
C8-C9-P19	106.8

CNc1ccc(SC[C@@](C)([C@H](S)O[C@@H](C)C(C)=O)P(C)C)c(N)c1

bond	length (Å)
C1-N2	1.446
N2-C3	1.384
C3:C4	1.401
C4:C5	1.387
C5:C6	1.392
C6-S7	1.768
S7-C8	1.825
C8-C9	1.534
C9-C10	1.531
C9-C11	1.537
C11-S12	1.823
C11-O13	1.409
O13-C14	1.421
C14-C15	1.519
C14-C16	1.526
C16-C17	1.504
C16=O18	1.210
C9-P19	1.886
P19-C20	1.838
P19-C21	1.837
C6:C22	1.408
C22-N23	1.386
C22:C24	1.393
C24:C3	1.397
C1-H25	1.089
C1-H26	1.086
C1-H27	1.095
N2-H28	1.005
C4-H29	1.079
C5-H30	1.083
C8-H31	1.087
C8-H32	1.090
C10-H33	1.089
C10-H34	1.089
C10-H35	1.090
C11-H36	1.097
S12-H37	1.342
C14-H38	1.092
C15-H39	1.088
C15-H40	1.088
C15-H41	1.090
C17-H42	1.089
C17-H43	1.091
C17-H44	1.085
C20-H45	1.088
C20-H46	1.091
C20-H47	1.090
C21-H48	1.087
C21-H49	1.090
C21-H50	1.090
N23-H51	1.005
N23-H52	1.008
C24-H53	1.084

angle	value (degrees)
C1-N2-C3	120.3
N2-C3-C4	121.6
N2-C3-C24	119.3
C4-C3-C24	119.0
C3-C4-C5	119.2
C4-C5-C6	122.1
C5-C6-S7	120.7
C5-C6-C22	118.8
S7-C6-C22	120.5
C6-S7-C8	102.6
S7-C8-C9	117.4
C8-C9-C10	111.1
C8-C9-C11	108.7
C8-C9-P19	111.3

CS[C@@H]1ONCC[C@@H](S[C@H](O)n2cnnc2C)[C@@H]1C[Si](C)(C)C

bond	length (Å)
C1-S2	1.801
S2-C3	1.803
C3-O4	1.421
O4-N5	1.441
N5-C6	1.460
C6-C7	1.522
C7-C8	1.538
C8-S9	1.823
S9-C10	1.818
C10-O11	1.403
C10-N12	1.433
N12:C13	1.369
C13:N14	1.301
N14:N15	1.388
N15:C16	1.305
C16-C17	1.484
C8-C18	1.558
C18-C19	1.532
C19-Si20	1.888
Si20-C21	1.870
Si20-C22	1.869
Si20-C23	1.870
C18-C3	1.535
C16:N12	1.373
C1-H24	1.085
C1-H25	1.087
C1-H26	1.088
C3-H27	1.094
N5-H28	1.014
C6-H29	1.094
C6-H30	1.091
C7-H31	1.091
C7-H32	1.093
C8-H33	1.093
C10-H34	1.090
O11-H35	0.962
C13-H36	1.075
C17-H37	1.090
C17-H38	1.086
C17-H39	1.090
C18-H40	1.093
C19-H41	1.094
C19-H42	1.094
C21-H43	1.090
C21-H44	1.090
C21-H45	1.092
C22-H46	1.091
C22-H47	1.091
C22-H48	1.092
C23-H49	1.091
C23-H50	1.091
C23-H51	1.092

angle	value (degrees)
C1-S2-C3	98.9
S2-C3-O4	105.3
S2-C3-C18	111.1
O4-C3-C18	112.6
C3-O4-N5	109.4
O4-N5-C6	105.0
N5-C6-C7	111.9
C6-C7-C8	114.9
C7-C8-S9	105.5
C7-C8-C18	110.7
S9-C8-C18	115.5
C8-S9-C10	100.2
S9-C10-O11	108.6
S9-C10-N12	112.6

CS[C@@H]1ONCC[C@H](S[C@@H](O)n2cnnc2C)[C@H]1C[Si](C)(C)C

bond	length (Å)
C1-S2	1.800
S2-C3	1.793
C3-O4	1.421
O4-N5	1.442
N5-C6	1.458
C6-C7	1.517
C7-C8	1.532
C8-S9	1.830
S9-C10	1.817
C10-O11	1.395
C10-N12	1.449
N12:C13	1.369
C13:N14	1.302
N14:N15	1.386
N15:C16	1.307
C16-C17	1.484
C8-C18	1.537
C18-C19	1.537
C19-Si20	1.888
Si20-C21	1.869
Si20-C22	1.868
Si20-C23	1.871
C18-C3	1.551
C16:N12	1.373
C1-H24	1.088
C1-H25	1.087
C1-H26	1.086
C3-H27	1.092
N5-H28	1.014
C6-H29	1.092
C6-H30	1.095
C7-H31	1.091
C7-H32	1.092
C8-H33	1.091
C10-H34	1.088
O11-H35	0.963
C13-H36	1.075
C17-H37	1.086
C17-H38	1.090
C17-H39	1.089
C18-H40	1.095
C19-H41	1.097
C19-H42	1.095
C21-H43	1.091
C21-H44	1.092
C21-H45	1.091
C22-H46	1.091
C22-H47	1.091
C22-H48	1.091
C23-H49	1.092
C23-H50	1.092
C23-H51	1.091

angle	value (degrees)
C1-S2-C3	99.3
S2-C3-O4	107.8
S2-C3-C18	108.9
O4-C3-C18	114.2
C3-O4-N5	107.9
O4-N5-C6	106.2
N5-C6-C7	110.4
C6-C7-C8	116.0
C7-C8-S9	109.9
C7-C8-C18	116.5
S9-C8-C18	112.6
C8-S9-C10	101.7
S9-C10-O11	107.9
S9-C10-N12	113.3

N[C@@H]1C[C@@H](c2ccccc2)CCC1=O

bond	length (Å)
N1-C2	1.452
C2-C3	1.533
C3-C4	1.529
C4-C5	1.506
C5:C6	1.397
C6:C7	1.389
C7:C8	1.392
C8:C9	1.389
C9:C10	1.392
C4-C11	1.541
C11-C12	1.544
C12-C13	1.503
C13=O14	1.211
C13-C2	1.525
C10:C5	1.393
N1-H15	1.013
N1-H16	1.010
C2-H17	1.101
C3-H18	1.093
C3-H19	1.090
C4-H20	1.094
C6-H21	1.083
C7-H22	1.081
C8-H23	1.081
C9-H24	1.081
C10-H25	1.083
C11-H26	1.090
C11-H27	1.090
C12-H28	1.087
C12-H29	1.093

angle	value (degrees)
N1-C2-C3	110.7
N1-C2-C13	108.4
C3-C2-C13	110.3
C2-C3-C4	109.1
C3-C4-C5	113.5
C3-C4-C11	109.4
C5-C4-C11	111.6
C4-C5-C6	121.0
C4-C5-C10	120.6
C6-C5-C10	118.4
C5-C6-C7	120.9
C6-C7-C8	120.1
C7-C8-C9	119.5
C8-C9-C10	120.1

N[C@@H]1C[C@H](c2ccccc2)CCC1=O

bond	length (Å)
N1-C2	1.448
C2-C3	1.530
C3-C4	1.530
C4-C5	1.509
C5:C6	1.394
C6:C7	1.392
C7:C8	1.389
C8:C9	1.391
C9:C10	1.389
C4-C11	1.531
C11-C12	1.531
C12-C13	1.510
C13=O14	1.211
C13-C2	1.526
C10:C5	1.397
N1-H15	1.013
N1-H16	1.014
C2-H17	1.096
C3-H18	1.095
C3-H19	1.090
C4-H20	1.096
C6-H21	1.083
C7-H22	1.081
C8-H23	1.081
C9-H24	1.081
C10-H25	1.082
C11-H26	1.090
C11-H27	1.093
C12-H28	1.094
C12-H29	1.088

angle	value (degrees)
N1-C2-C3	110.3
N1-C2-C13	114.9
C3-C2-C13	109.0
C2-C3-C4	112.5
C3-C4-C5	111.8
C3-C4-C11	110.2
C5-C4-C11	111.8
C4-C5-C6	120.5
C4-C5-C10	121.1
C6-C5-C10	118.4
C5-C6-C7	121.0
C6-C7-C8	120.0
C7-C8-C9	119.5
C8-C9-C10	120.2